## Enthalpies of isomers of C3H3N, calculated (gas phase, 298.15 K, ±0.9 kJ/mol)

| isomer | relative enthalpy (kJ/mol) |
| --- | --- |
| C#CC=N | 140 |
| acrylonitrile (C=CC#N) | 0 |